Electron affinities of radicals (calculated, isolated molecules, 298.15 K, machine-learned potential, ±2 kJ/mol)

radical: anion | electron affinity (kJ/mol)
NC(=O)c1ccc2c([S])c[nH]c2c1: NC(=O)c1ccc2c([S-])c[nH]c2c1 | 210.4
C=Cc1nccc(C(=O)[CH]c2nc[nH]c2C(C)(C)C)n1: C=Cc1nccc(C(=O)[CH-]c2nc[nH]c2C(C)(C)C)n1 | 223.7
C=Cc1nccc(C(=O)CC2=C(C(C)(C)C)[N]C=N2)n1: C=Cc1nccc(C(=O)Cc2nc[n-]c2C(C)(C)C)n1 | 272.8
NC(=O)c1ccc2c(c1)[N]C=C2S: NC(=O)c1ccc2c(S)c[n-]c2c1 | 276.3
[NH]C(=O)c1ccc2c(S)c[nH]c2c1: [NH-]C(=O)c1ccc2c(S)c[nH]c2c1 | 295.1
CC(C)CC=Cc1cccc(C([O])=O)c1: CC(C)CC=Cc1cccc(C(=O)[O-])c1 | 350.4